Reaction enthalpies from bond strengths, computed (gas phase, 298.15 K, bond dissociation enthalpies in kJ/mol, from a machine-learned potential, ±2 kJ/mol):

O=CCC(=O)c1ccc(Cl)cc1 + CCl -> Cc1ccc(Cl)cc1 + O=CCC(=O)Cl: ΔH -17.8 kJ/mol
  broken: C-C in O=CCC(=O)c1ccc(Cl)cc1 415.2, C-Cl in CCl 349.7
  formed: C-C in Cc1ccc(Cl)cc1 434.6, C-Cl in O=CCC(=O)Cl 348.1

CC(=O)Oc1ccnc(CO)n1 + C -> COC(C)=O + OCc1ncccn1: ΔH 37.8 kJ/mol
  broken: O-C in CC(=O)Oc1ccnc(CO)n1 411.6, C-H in C 438.0
  formed: O-C in COC(C)=O 364.8, C-H in OCc1ncccn1 447.0